Bond dissociation enthalpies (computed, gas phase, 298.15 K, machine-learned potential, ±0.02 eV)

O=Cc1cnsn1:

bond: radicals formed, bond dissociation enthalpy (eV)
C-H: O=Cc1[c]nsn1 + [H] (hydrogen atom), 4.972
C-C: [CH]=O (formyl radical) + [c]1cnsn1, 4.233
C-H: O=[C]c1cnsn1 + [H] (hydrogen atom), 4.033

O=Cc1ncc(F)[nH]1:

C-F: O=Cc1nc[c][nH]1 + [F] (fluorine atom), 5.542
C-H: O=Cc1n[c]c(F)[nH]1 + [H] (hydrogen atom), 5.164
C-C: [CH]=O (formyl radical) + Fc1cn[c][nH]1, 4.583
C-H: O=[C]c1ncc(F)[nH]1 + [H] (hydrogen atom), 4.091
N-H: O=CC1=NC=C(F)[N]1 + [H] (hydrogen atom), 4.057

O=Cc1ncnc(F)n1:

C-F: O=Cc1n[c]ncn1 + [F] (fluorine atom), 5.599
C-H: O=Cc1n[c]nc(F)n1 + [H] (hydrogen atom), 4.766
C-H: O=[C]c1ncnc(F)n1 + [H] (hydrogen atom), 3.935
C-C: [CH]=O (formyl radical) + Fc1n[c]ncn1, 3.895

O=Cc1ncon1:

C-H: O=Cc1n[c]on1 + [H] (hydrogen atom), 5.198
C-C: [CH]=O (formyl radical) + [c]1ncon1, 4.331
C-H: O=[C]c1ncon1 + [H] (hydrogen atom), 4.018